**Bond dissociation enthalpies of C=CC(CCO)SC=COC(C)=O (calculated, isolated molecules, 298.15 K, ±2 kJ/mol)**

bond: radicals formed, bond dissociation enthalpy (kJ/mol)
- C-S: C=C[CH]CCO + CC(=O)OC=C[S], 219
- C-O: C=CC(CCO)SC=C[O] + C[C]=O, 279
- C-C: C=C[CH]SC=COC(C)=O + [CH2]CO, 309
- C-H: C=C[C](CCO)SC=COC(C)=O + [H], 342
- C-C: [CH2]C(C=C)SC=COC(C)=O + [CH2]O, 364
- C-S: C=CC([S])CCO + [CH]=COC(C)=O, 375
- C-C: [CH]=C + CC(=O)OC=CS[CH]CCO, 393
- C-H: C=CC(C[CH]O)SC=COC(C)=O + [H], 395
- C-O: [CH2]CC(C=C)SC=COC(C)=O + [OH], 395
- C-C: C=CC(CCO)SC=CO[C]=O + [CH3], 400
- C-H: [CH2]C(=O)OC=CSC(C=C)CCO + [H], 412
- C-H: C=CC([CH]CO)SC=COC(C)=O + [H], 414
- C-O: [CH]=CSC(C=C)CCO + CC([O])=O, 420
- C-H: C=CC(CCO)S[C]=COC(C)=O + [H], 438
- O-H: C=CC(CC[O])SC=COC(C)=O + [H], 440
- C-H: C=[C]C(CCO)SC=COC(C)=O + [H], 458
- C-H: C=CC(CCO)SC=[C]OC(C)=O + [H], 467
- C-H: [CH]=CC(CCO)SC=COC(C)=O + [H], 468